# Enthalpies of isomers, calculated (gas phase, 298.15 K)

## C5H9FO (±0.17 kcal/mol)

| isomer | enthalpy above the lowest of these (kcal/mol) |
| --- | --- |
| CO[C@H]1CC[C@H]1F | 3.2 |
| CO[C@H]1CC[C@@H]1F | 0.0 |

## C11H18BrNO4S2 (±0.3 kcal/mol)

| isomer | enthalpy above the lowest of these (kcal/mol) |
| --- | --- |
| CS(=O)(=O)[C@H]1CC[C@@]2(S(=O)(=O)C3(Br)CC3)CN[C@@H]2C1 | 15.8 |
| CS(=O)(=O)[C@H]1CC[C@]2(S(=O)(=O)C3(Br)CC3)CN[C@H]2C1 | 14.1 |
| CS(=O)(=O)[C@H]1CC[C@]2(S(=O)(=O)C3(Br)CC3)CN[C@@H]2C1 | 0.7 |
| CS(=O)(=O)[C@H]1CC[C@@]2(S(=O)(=O)C3(Br)CC3)CN[C@H]2C1 | 0.0 |

## C11H19F2NO (±0.7 kcal/mol)

| isomer | enthalpy above the lowest of these (kcal/mol) |
| --- | --- |
| CN1C[C@H]2CCC[C@H](CO)[C@H](C(F)F)[C@H]21 | 13.7 |
| CCO[C@]12CC[C@H]1CCC[C@@H](C(F)F)N2 | 5.9 |
| CN(C(F)F)[C@@H]1C[C@@H]2CCOCC[C@@H]2C1 | 0.0 |

## C9H16O2Si (±0.5 kcal/mol)

| isomer | enthalpy above the lowest of these (kcal/mol) |
| --- | --- |
| C=C[C@H](CC(=O)O)C[C@@H]([SiH3])C=C | 38.7 |
| C[Si](C)(C)[C@H]1C[C@@H]1/C=C/C(=O)O | 8.8 |
| C=C[C@H]1COC(=O)[C@@H]1[Si](C)(C)C | 0.0 |

## C5H5N3O3S (±0.5 kcal/mol)

| isomer | enthalpy above the lowest of these (kcal/mol) |
| --- | --- |
| C#Cc1onc(N)c1S(N)(=O)=O | 84.5 |
| CS(=O)(=O)c1nc(OC#N)c[nH]1 | 51.2 |
| CC(=O)Nc1snnc1C(=O)O | 0.0 |

## C10H12O3 (±0.2 kcal/mol)

| isomer | enthalpy above the lowest of these (kcal/mol) |
| --- | --- |
| O=C(O)C[C@@H]1C=C[C@@H]([C@H]2CO2)C=C1 | 0.1 |
| O=C(O)C[C@@H]1C=C[C@H]([C@H]2CO2)C=C1 | 0.0 |

## C14H19NO (±0.3 kcal/mol)

| isomer | enthalpy above the lowest of these (kcal/mol) |
| --- | --- |
| Cc1ccc(CC(=O)/N=C\C(C)(C)C)cc1 | 2.8 |
| Cc1ccc(CC(=O)/N=C/C(C)(C)C)cc1 | 0.0 |

## C11H19NO (±0.2 kcal/mol)

| isomer | enthalpy above the lowest of these (kcal/mol) |
| --- | --- |
| C=C[C@H]1C[C@@H](C(C)=O)CC[C@H]1CN | 1.8 |
| C=C[C@H]1C[C@H](C(C)=O)CC[C@H]1CN | 0.9 |
| C=C[C@H]1C[C@H](C(C)=O)CC[C@@H]1CN | 0.2 |
| C=C[C@H]1C[C@@H](C(C)=O)CC[C@@H]1CN | 0.0 |